## Calculated enthalpies of isomers (gas phase, 298.15 K)

### C6H10N2O2 (±0.5 kcal/mol)

isomer,relative enthalpy (kcal/mol)
CCC[C@](N)(C#N)C(=O)O,0.0
CC(=O)NCOCCC#N,6.2
CC(=O)O[C@H](C#N)CCN,7.2
C=CCNC(=O)[C@H](N)C=O,15.6
C=C(C)[C@H](CC(N)=O)N=O,53.4

### C8H11F2N (±0.2 kcal/mol)

isomer,relative enthalpy (kcal/mol)
C#CCCN(C)/C=C/C(F)F,0.0
C#CCCN(C)/C=C\C(F)F,5.1

### C12H18N4O3S (±0.3 kcal/mol)

isomer,relative enthalpy (kcal/mol)
O=S(=O)(N[C@H]1Cc2nonc2N1)[C@H]1C[C@@H]2CCC[C@@H]2C1,0.0
O=S(=O)(N[C@H]1Cc2nonc2N1)[C@@H]1C[C@@H]2CCC[C@@H]2C1,0.2
O=S(=O)(N[C@H]1Cc2nonc2N1)C1C[C@@H]2CCC[C@H]2C1,7.2
O=S(=O)(N[C@H]1Cc2nonc2N1)C1C[C@H]2CCC[C@@H]2C1,7.9

### C5H8S (±0.3 kcal/mol)

isomer,relative enthalpy (kcal/mol)
C=C(C)[C@H]1CS1,0.0
C=C(S)C1CC1,8.3
C1CC1[C@H]1CS1,8.5
C=C[C@H]1C[C@H]1S,10.4